Bond strengths, calculated (gas phase, 298.15 K, machine-learned potential, ±0.5 kcal/mol)

CC(=O)C(C)CBr

{"bond": "C-C", "radicals_formed": "methyl radical, [CH3] + CC([C]=O)CBr", "bond_dissociation_enthalpy_kcal_per_mol": 84.9}
{"bond": "C-C", "radicals_formed": "acetyl radical, C[C]=O + C[CH]CBr", "bond_dissociation_enthalpy_kcal_per_mol": 78.3}
{"bond": "C-C", "radicals_formed": "CC(=O)[CH]CBr + methyl radical, [CH3]", "bond_dissociation_enthalpy_kcal_per_mol": 80.9}
{"bond": "C-C", "radicals_formed": "C[CH]C(C)=O + [CH2]Br", "bond_dissociation_enthalpy_kcal_per_mol": 80.1}
{"bond": "C-Br", "radicals_formed": "[CH2]C(C)C(C)=O + bromine atom, [Br]", "bond_dissociation_enthalpy_kcal_per_mol": 72.0}
{"bond": "C-H", "radicals_formed": "[CH2]C(=O)C(C)CBr + hydrogen atom, [H]", "bond_dissociation_enthalpy_kcal_per_mol": 96.1}
{"bond": "C-H", "radicals_formed": "C[C](CBr)C(C)=O + hydrogen atom, [H]", "bond_dissociation_enthalpy_kcal_per_mol": 87.9}
{"bond": "C-H", "radicals_formed": "[CH2]C(CBr)C(C)=O + hydrogen atom, [H]", "bond_dissociation_enthalpy_kcal_per_mol": 101.5}
{"bond": "C-H", "radicals_formed": "CC(=O)C(C)[CH]Br + hydrogen atom, [H]", "bond_dissociation_enthalpy_kcal_per_mol": 99.2}

CC(=O)C(C)CC(C)C

{"bond": "C-C", "radicals_formed": "methyl radical, [CH3] + CC(C)CC(C)[C]=O", "bond_dissociation_enthalpy_kcal_per_mol": 83.7}
{"bond": "C-C", "radicals_formed": "acetyl radical, C[C]=O + C[CH]CC(C)C", "bond_dissociation_enthalpy_kcal_per_mol": 81.4}
{"bond": "C-C", "radicals_formed": "CC(=O)[CH]CC(C)C + methyl radical, [CH3]", "bond_dissociation_enthalpy_kcal_per_mol": 79.9}
{"bond": "C-C", "radicals_formed": "C[CH]C(C)=O + [CH2]C(C)C", "bond_dissociation_enthalpy_kcal_per_mol": 79.4}
{"bond": "C-C", "radicals_formed": "[CH2]C(C)C(C)=O + isopropyl radical, C[CH]C", "bond_dissociation_enthalpy_kcal_per_mol": 88.2}
{"bond": "C-C", "radicals_formed": "C[CH]CC(C)C(C)=O + methyl radical, [CH3]", "bond_dissociation_enthalpy_kcal_per_mol": 88.2}
{"bond": "C-H", "radicals_formed": "[CH2]C(=O)C(C)CC(C)C + hydrogen atom, [H]", "bond_dissociation_enthalpy_kcal_per_mol": 96.0}
{"bond": "C-H", "radicals_formed": "C[C](CC(C)C)C(C)=O + hydrogen atom, [H]", "bond_dissociation_enthalpy_kcal_per_mol": 87.8}
{"bond": "C-H", "radicals_formed": "[CH2]C(CC(C)C)C(C)=O + hydrogen atom, [H]", "bond_dissociation_enthalpy_kcal_per_mol": 101.3}
{"bond": "C-H", "radicals_formed": "CC(=O)C(C)[CH]C(C)C + hydrogen atom, [H]", "bond_dissociation_enthalpy_kcal_per_mol": 99.0}
{"bond": "C-H", "radicals_formed": "C[C](C)CC(C)C(C)=O + hydrogen atom, [H]", "bond_dissociation_enthalpy_kcal_per_mol": 96.5}
{"bond": "C-H", "radicals_formed": "[CH2]C(C)CC(C)C(C)=O + hydrogen atom, [H]", "bond_dissociation_enthalpy_kcal_per_mol": 101.5}

CC(=O)C(C)CC1CC1

{"bond": "C-C", "radicals_formed": "methyl radical, [CH3] + CC([C]=O)CC1CC1", "bond_dissociation_enthalpy_kcal_per_mol": 84.2}
{"bond": "C-C", "radicals_formed": "acetyl radical, C[C]=O + C[CH]CC1CC1", "bond_dissociation_enthalpy_kcal_per_mol": 82.3}
{"bond": "C-C", "radicals_formed": "CC(=O)[CH]CC1CC1 + methyl radical, [CH3]", "bond_dissociation_enthalpy_kcal_per_mol": 81.4}
{"bond": "C-C", "radicals_formed": "C[CH]C(C)=O + [CH2]C1CC1", "bond_dissociation_enthalpy_kcal_per_mol": 77.4}
{"bond": "C-C", "radicals_formed": "[CH2]C(C)C(C)=O + [CH]1CC1", "bond_dissociation_enthalpy_kcal_per_mol": 99.7}
{"bond": "C-H", "radicals_formed": "[CH2]C(=O)C(C)CC1CC1 + hydrogen atom, [H]", "bond_dissociation_enthalpy_kcal_per_mol": 96.1}
{"bond": "C-H", "radicals_formed": "C[C](CC1CC1)C(C)=O + hydrogen atom, [H]", "bond_dissociation_enthalpy_kcal_per_mol": 89.3}
{"bond": "C-H", "radicals_formed": "[CH2]C(CC1CC1)C(C)=O + hydrogen atom, [H]", "bond_dissociation_enthalpy_kcal_per_mol": 101.5}
{"bond": "C-H", "radicals_formed": "CC(=O)C(C)[CH]C1CC1 + hydrogen atom, [H]", "bond_dissociation_enthalpy_kcal_per_mol": 97.0}
{"bond": "C-H", "radicals_formed": "CC(=O)C(C)C[C]1CC1 + hydrogen atom, [H]", "bond_dissociation_enthalpy_kcal_per_mol": 106.0}
{"bond": "C-H", "radicals_formed": "CC(=O)C(C)CC1[CH]C1 + hydrogen atom, [H]", "bond_dissociation_enthalpy_kcal_per_mol": 108.8}

CC(=O)C(C)CCN

{"bond": "C-C", "radicals_formed": "methyl radical, [CH3] + CC([C]=O)CCN", "bond_dissociation_enthalpy_kcal_per_mol": 85.5}
{"bond": "C-C", "radicals_formed": "acetyl radical, C[C]=O + C[CH]CCN", "bond_dissociation_enthalpy_kcal_per_mol": 83.4}
{"bond": "C-C", "radicals_formed": "CC(=O)[CH]CCN + methyl radical, [CH3]", "bond_dissociation_enthalpy_kcal_per_mol": 81.9}
{"bond": "C-C", "radicals_formed": "C[CH]C(C)=O + [CH2]CN", "bond_dissociation_enthalpy_kcal_per_mol": 81.6}
{"bond": "C-C", "radicals_formed": "[CH2]C(C)C(C)=O + [CH2]N", "bond_dissociation_enthalpy_kcal_per_mol": 84.7}
{"bond": "C-N", "radicals_formed": "[CH2]CC(C)C(C)=O + amino radical, [NH2]", "bond_dissociation_enthalpy_kcal_per_mol": 87.4}
{"bond": "C-H", "radicals_formed": "[CH2]C(=O)C(C)CCN + hydrogen atom, [H]", "bond_dissociation_enthalpy_kcal_per_mol": 97.0}
{"bond": "C-H", "radicals_formed": "C[C](CCN)C(C)=O + hydrogen atom, [H]", "bond_dissociation_enthalpy_kcal_per_mol": 89.3}
{"bond": "C-H", "radicals_formed": "[CH2]C(CCN)C(C)=O + hydrogen atom, [H]", "bond_dissociation_enthalpy_kcal_per_mol": 101.4}
{"bond": "C-H", "radicals_formed": "CC(=O)C(C)[CH]CN + hydrogen atom, [H]", "bond_dissociation_enthalpy_kcal_per_mol": 100.2}
{"bond": "C-H", "radicals_formed": "CC(=O)C(C)C[CH]N + hydrogen atom, [H]", "bond_dissociation_enthalpy_kcal_per_mol": 91.8}
{"bond": "N-H", "radicals_formed": "CC(=O)C(C)CC[NH] + hydrogen atom, [H]", "bond_dissociation_enthalpy_kcal_per_mol": 101.2}

CC(=O)C(C)CF

{"bond": "C-C", "radicals_formed": "methyl radical, [CH3] + CC([C]=O)CF", "bond_dissociation_enthalpy_kcal_per_mol": 84.7}
{"bond": "C-C", "radicals_formed": "acetyl radical, C[C]=O + C[CH]CF", "bond_dissociation_enthalpy_kcal_per_mol": 81.6}
{"bond": "C-C", "radicals_formed": "CC(=O)[CH]CF + methyl radical, [CH3]", "bond_dissociation_enthalpy_kcal_per_mol": 82.3}
{"bond": "C-C", "radicals_formed": "C[CH]C(C)=O + [CH2]F", "bond_dissociation_enthalpy_kcal_per_mol": 81.6}
{"bond": "C-F", "radicals_formed": "[CH2]C(C)C(C)=O + fluorine atom, [F]", "bond_dissociation_enthalpy_kcal_per_mol": 113.1}
{"bond": "C-H", "radicals_formed": "[CH2]C(=O)C(C)CF + hydrogen atom, [H]", "bond_dissociation_enthalpy_kcal_per_mol": 95.9}
{"bond": "C-H", "radicals_formed": "C[C](CF)C(C)=O + hydrogen atom, [H]", "bond_dissociation_enthalpy_kcal_per_mol": 89.7}
{"bond": "C-H", "radicals_formed": "[CH2]C(CF)C(C)=O + hydrogen atom, [H]", "bond_dissociation_enthalpy_kcal_per_mol": 101.4}
{"bond": "C-H", "radicals_formed": "CC(=O)C(C)[CH]F + hydrogen atom, [H]", "bond_dissociation_enthalpy_kcal_per_mol": 99.9}

CC(=O)C(C)CS

{"bond": "C-C", "radicals_formed": "methyl radical, [CH3] + CC([C]=O)CS", "bond_dissociation_enthalpy_kcal_per_mol": 85.2}
{"bond": "C-C", "radicals_formed": "acetyl radical, C[C]=O + C[CH]CS", "bond_dissociation_enthalpy_kcal_per_mol": 81.5}
{"bond": "C-C", "radicals_formed": "CC(=O)[CH]CS + methyl radical, [CH3]", "bond_dissociation_enthalpy_kcal_per_mol": 80.6}
{"bond": "C-C", "radicals_formed": "C[CH]C(C)=O + [CH2]S", "bond_dissociation_enthalpy_kcal_per_mol": 74.7}
{"bond": "C-S", "radicals_formed": "[CH2]C(C)C(C)=O + sulfanyl radical, [SH]", "bond_dissociation_enthalpy_kcal_per_mol": 76.5}
{"bond": "C-H", "radicals_formed": "[CH2]C(=O)C(C)CS + hydrogen atom, [H]", "bond_dissociation_enthalpy_kcal_per_mol": 96.2}
{"bond": "C-H", "radicals_formed": "C[C](CS)C(C)=O + hydrogen atom, [H]", "bond_dissociation_enthalpy_kcal_per_mol": 88.0}
{"bond": "C-H", "radicals_formed": "[CH2]C(CS)C(C)=O + hydrogen atom, [H]", "bond_dissociation_enthalpy_kcal_per_mol": 101.2}
{"bond": "C-H", "radicals_formed": "CC(=O)C(C)[CH]S + hydrogen atom, [H]", "bond_dissociation_enthalpy_kcal_per_mol": 93.8}
{"bond": "S-H", "radicals_formed": "CC(=O)C(C)C[S] + hydrogen atom, [H]", "bond_dissociation_enthalpy_kcal_per_mol": 87.8}

CC(=O)C(C)C[N+](=O)[O-]

{"bond": "C-C", "radicals_formed": "methyl radical, [CH3] + CC([C]=O)C[N+](=O)[O-]", "bond_dissociation_enthalpy_kcal_per_mol": 86.5}
{"bond": "C-C", "radicals_formed": "acetyl radical, C[C]=O + C[CH]C[N+](=O)[O-]", "bond_dissociation_enthalpy_kcal_per_mol": 82.3}
{"bond": "C-C", "radicals_formed": "CC(=O)[CH]C[N+](=O)[O-] + methyl radical, [CH3]", "bond_dissociation_enthalpy_kcal_per_mol": 84.4}
{"bond": "C-C", "radicals_formed": "C[CH]C(C)=O + [CH2][N+](=O)[O-]", "bond_dissociation_enthalpy_kcal_per_mol": 81.7}
{"bond": "C-H", "radicals_formed": "[CH2]C(=O)C(C)C[N+](=O)[O-] + hydrogen atom, [H]", "bond_dissociation_enthalpy_kcal_per_mol": 96.8}
{"bond": "C-H", "radicals_formed": "C[C](C[N+](=O)[O-])C(C)=O + hydrogen atom, [H]", "bond_dissociation_enthalpy_kcal_per_mol": 91.1}
{"bond": "C-H", "radicals_formed": "[CH2]C(C[N+](=O)[O-])C(C)=O + hydrogen atom, [H]", "bond_dissociation_enthalpy_kcal_per_mol": 101.7}
{"bond": "C-H", "radicals_formed": "CC(=O)C(C)[CH][N+](=O)[O-] + hydrogen atom, [H]", "bond_dissociation_enthalpy_kcal_per_mol": 98.2}
{"bond": "C-N", "radicals_formed": "[CH2]C(C)C(C)=O + O=[N+][O-]", "bond_dissociation_enthalpy_kcal_per_mol": 63.5}

CC(=O)CC(C)C(C)=O

{"bond": "C-C", "radicals_formed": "methyl radical, [CH3] + CC(=O)C(C)C[C]=O", "bond_dissociation_enthalpy_kcal_per_mol": 85.9}
{"bond": "C-C", "radicals_formed": "acetyl radical, C[C]=O + [CH2]C(C)C(C)=O", "bond_dissociation_enthalpy_kcal_per_mol": 86.7}
{"bond": "C-C", "radicals_formed": "[CH2]C(C)=O + C[CH]C(C)=O", "bond_dissociation_enthalpy_kcal_per_mol": 76.6}
{"bond": "C-C", "radicals_formed": "CC(=O)[CH]CC(C)=O + methyl radical, [CH3]", "bond_dissociation_enthalpy_kcal_per_mol": 82.8}
{"bond": "C-C", "radicals_formed": "C[CH]CC(C)=O + acetyl radical, C[C]=O", "bond_dissociation_enthalpy_kcal_per_mol": 84.0}
{"bond": "C-C", "radicals_formed": "CC(=O)CC(C)[C]=O + methyl radical, [CH3]", "bond_dissociation_enthalpy_kcal_per_mol": 86.0}
{"bond": "C-H", "radicals_formed": "[CH2]C(=O)CC(C)C(C)=O + hydrogen atom, [H]", "bond_dissociation_enthalpy_kcal_per_mol": 96.5}
{"bond": "C-H", "radicals_formed": "CC(=O)[CH]C(C)C(C)=O + hydrogen atom, [H]", "bond_dissociation_enthalpy_kcal_per_mol": 93.3}
{"bond": "C-H", "radicals_formed": "C[C](CC(C)=O)C(C)=O + hydrogen atom, [H]", "bond_dissociation_enthalpy_kcal_per_mol": 90.3}
{"bond": "C-H", "radicals_formed": "[CH2]C(CC(C)=O)C(C)=O + hydrogen atom, [H]", "bond_dissociation_enthalpy_kcal_per_mol": 101.3}
{"bond": "C-H", "radicals_formed": "[CH2]C(=O)C(C)CC(C)=O + hydrogen atom, [H]", "bond_dissociation_enthalpy_kcal_per_mol": 96.7}